## Conformers, computed (isolated molecules, atoms numbered as in the SMILES, hydrogens last, ±0.1 kcal/mol)

### O=C(CCC[C@@H](Cl)[C@H]1CC[C@@H]1CCO)c1nnn[nH]1

conformer  shape                                                                                                                         ΔE (kcal/mol)
1          O1-C2-C3-C4 -67°; C2-C3-C4-C5 -66°; C3-C4-C5-C6 162°; C4-C5-C6-Cl7 170°; C5-C6-C8-C9 -168°; hydrogen bond N19-H···O14 1.83 Å  0.00
2          O1-C2-C3-C4 -114°; C2-C3-C4-C5 48°; C3-C4-C5-C6 -167°; C4-C5-C6-Cl7 52°; C5-C6-C8-C9 -170°; hydrogen bond N19-H···O14 1.87 Å  0.14
3          O1-C2-C3-C4 113°; C2-C3-C4-C5 -79°; C3-C4-C5-C6 59°; C4-C5-C6-Cl7 54°; C5-C6-C8-C9 65°                                        3.53
4          O1-C2-C3-C4 83°; C2-C3-C4-C5 70°; C3-C4-C5-C6 63°; C4-C5-C6-Cl7 60°; C5-C6-C8-C9 -173°                                        3.74
5          O1-C2-C3-C4 103°; C2-C3-C4-C5 -67°; C3-C4-C5-C6 169°; C4-C5-C6-Cl7 -68°; C5-C6-C8-C9 64°                                      4.07

### O=C(CCC[C@@H](Cl)[C@H]1CC[C@H]1CCO)c1nnn[nH]1

conformer  shape                                                                                       ΔE (kcal/mol)
1          O1-C2-C3-C4 -117°; C2-C3-C4-C5 56°; C3-C4-C5-C6 -178°; C4-C5-C6-Cl7 -65°; C5-C6-C8-C9 60°   0.00
2          O1-C2-C3-C4 112°; C2-C3-C4-C5 -81°; C3-C4-C5-C6 57°; C4-C5-C6-Cl7 55°; C5-C6-C8-C9 66°      0.68
3          O1-C2-C3-C4 -18°; C2-C3-C4-C5 -60°; C3-C4-C5-C6 -58°; C4-C5-C6-Cl7 82°; C5-C6-C8-C9 65°     0.75
4          O1-C2-C3-C4 104°; C2-C3-C4-C5 -176°; C3-C4-C5-C6 -172°; C4-C5-C6-Cl7 174°; C5-C6-C8-C9 72°  1.81
5          O1-C2-C3-C4 18°; C2-C3-C4-C5 60°; C3-C4-C5-C6 59°; C4-C5-C6-Cl7 -81°; C5-C6-C8-C9 61°       1.94

### O=C(CCCCN1CCc2ncnnc2C1)NCCc1ncns1

conformer  shape                                                                                                                      ΔE (kcal/mol)
1          O1-C2-C3-C4 -58°; C2-C3-C4-C5 -64°; C3-C4-C5-C6 165°; C4-C5-C6-N7 174°; C5-C6-N7-C8 -179°                                  0.00
2          O1-C2-C3-C4 29°; C2-C3-C4-C5 66°; C3-C4-C5-C6 -179°; C4-C5-C6-N7 -58°; C5-C6-N7-C8 -72°; hydrogen bond N17-H···N21 2.24 Å  2.06
3          O1-C2-C3-C4 16°; C2-C3-C4-C5 83°; C3-C4-C5-C6 -64°; C4-C5-C6-N7 79°; C5-C6-N7-C8 -157°                                     3.05
4          O1-C2-C3-C4 -33°; C2-C3-C4-C5 -65°; C3-C4-C5-C6 180°; C4-C5-C6-N7 60°; C5-C6-N7-C8 74°                                     3.26
5          O1-C2-C3-C4 -90°; C2-C3-C4-C5 -179°; C3-C4-C5-C6 56°; C4-C5-C6-N7 48°; C5-C6-N7-C8 -173°                                   3.52

### O=C(CCCCn1cncn1)c1ncccn1

conformer  shape                                                                                     ΔE (kcal/mol)
1          O1-C2-C3-C4 20°; C2-C3-C4-C5 60°; C3-C4-C5-C6 65°; C4-C5-C6-N7 -70°; C5-C6-N7-C8 -55°     0.00
2          O1-C2-C3-C4 6°; C2-C3-C4-C5 72°; C3-C4-C5-C6 -175°; C4-C5-C6-N7 -58°; C5-C6-N7-C8 110°    0.48
3          O1-C2-C3-C4 100°; C2-C3-C4-C5 -51°; C3-C4-C5-C6 -55°; C4-C5-C6-N7 -53°; C5-C6-N7-C8 123°  0.79
4          O1-C2-C3-C4 4°; C2-C3-C4-C5 84°; C3-C4-C5-C6 -82°; C4-C5-C6-N7 -67°; C5-C6-N7-C8 110°     0.99
5          O1-C2-C3-C4 4°; C2-C3-C4-C5 71°; C3-C4-C5-C6 -179°; C4-C5-C6-N7 -61°; C5-C6-N7-C8 -79°    1.55

### O=C(CCCO)CN[C@@H]1CC[C@@H](C(F)F)[C@@H](C(F)(F)F)C1

conformer  shape                                                                                                                                                  ΔE (kcal/mol)
1          O1-C2-C3-C4 22°; C2-C3-C4-C5 68°; C3-C4-C5-O6 57°; C4-C5-O6-H28 70°; O1-C2-C7-N8 -4°; N8 on C9 axial; C13 on C12 axial; C17 on C16 equatorial          0.00
2          O1-C2-C3-C4 0°; C2-C3-C4-C5 177°; C3-C4-C5-O6 177°; C4-C5-O6-H28 59°; O1-C2-C7-N8 10°; N8 on C9 axial; C13 on C12 axial; C17 on C16 equatorial         0.73
3          O1-C2-C3-C4 0°; C2-C3-C4-C5 -74°; C3-C4-C5-O6 180°; C4-C5-O6-H28 62°; O1-C2-C7-N8 17°; N8 on C9 axial; C13 on C12 axial; C17 on C16 equatorial         1.09
4          O1-C2-C3-C4 15°; C2-C3-C4-C5 69°; C3-C4-C5-O6 58°; C4-C5-O6-H28 178°; O1-C2-C7-N8 13°; N8 on C9 axial; C13 on C12 axial; C17 on C16 equatorial         1.32
5          O1-C2-C3-C4 -27°; C2-C3-C4-C5 -76°; C3-C4-C5-O6 53°; C4-C5-O6-H28 47°; O1-C2-C7-N8 155°; N8 on C9 equatorial; C13 on C12 equatorial; C17 on C16 axial  1.61

### O=C(CCCO)CN[C@@H]1CC[C@@H](C(F)F)[C@H](C(F)(F)F)C1

conformer  shape                                                                                                                                                                                        ΔE (kcal/mol)
1          O1-C2-C3-C4 82°; C2-C3-C4-C5 -73°; C3-C4-C5-O6 73°; C4-C5-O6-H28 -68°; O1-C2-C7-N8 2°; N8 on C9 equatorial; C13 on C12 equatorial; C17 on C16 equatorial; hydrogen bond O6-H···O1 2.01 Å     0.00
2          O1-C2-C3-C4 -14°; C2-C3-C4-C5 72°; C3-C4-C5-O6 -86°; C4-C5-O6-H28 40°; O1-C2-C7-N8 -143°; N8 on C9 equatorial; C13 on C12 equatorial; C17 on C16 equatorial; hydrogen bond O6-H···O1 1.87 Å  0.82
3          O1-C2-C3-C4 -110°; C2-C3-C4-C5 65°; C3-C4-C5-O6 66°; C4-C5-O6-H28 -165°; O1-C2-C7-N8 -13°; N8 on C9 equatorial; C13 on C12 equatorial; C17 on C16 equatorial                                 1.38
4          O1-C2-C3-C4 122°; C2-C3-C4-C5 98°; C3-C4-C5-O6 -177°; C4-C5-O6-H28 -177°; O1-C2-C7-N8 -6°; N8 on C9 equatorial; C13 on C12 equatorial; C17 on C16 equatorial                                 2.64
5          O1-C2-C3-C4 -5°; C2-C3-C4-C5 -72°; C3-C4-C5-O6 -179°; C4-C5-O6-H28 61°; O1-C2-C7-N8 -118°; N8 on C9 equatorial; C13 on C12 equatorial; C17 on C16 equatorial                                 2.72